Proton affinities (calculated, isolated molecules, 298.15 K, machine-learned potential, ±2 kJ/mol)

C=CCOC(=O)CCF

ion formed	atom	proton affinity (kJ/mol)
C=CCOC(=[OH+])CCF	O	846
C=CC[OH+]C(=O)CCF	O	779

O=C1CC(S)CCN1C(F)(F)F

ion formed	atom	proton affinity (kJ/mol)
[OH+]=C1CC(S)CCN1C(F)(F)F	O	857
O=C1CC([SH2+])CCN1C(F)(F)F	S	760

OCC1CCC(O)C1

ion formed	atom	proton affinity (kJ/mol)
OCC1CCC([OH2+])C1	O	890

CC(=O)OCCc1ccc(C)cc1

ion formed	atom	proton affinity (kJ/mol)
CC(=[OH+])OCCc1ccc(C)cc1	O	866
CC(=O)[OH+]CCc1ccc(C)cc1	O	793

NCC1CC(S)C(=O)O1

ion formed	atom	proton affinity (kJ/mol)
[NH3+]CC1CC(S)C(=O)O1	N	909
NCC1CC(S)C(=[OH+])O1	O	850
NCC1CC([SH2+])C(=O)O1	S	799

CC(C)c1ccc2nc(CN)[nH]c2c1

ion formed	atom	proton affinity (kJ/mol)
CC(C)c1ccc2[nH+]c(CN)[nH]c2c1	N	990
CC(C)c1ccc2nc(C[NH3+])[nH]c2c1	N	935

C=CC(Cl)OCC=C[Si](C)(C)C

ion formed	atom	proton affinity (kJ/mol)
C=CC(Cl)[OH+]CC=C[Si](C)(C)C	O	804

C#Cc1cccc(C(=O)NCO)c1

ion formed	atom	proton affinity (kJ/mol)
C#Cc1cccc(C(=[OH+])NCO)c1	O	890

CC(=O)C1CCC(=O)O1

ion formed	atom	proton affinity (kJ/mol)
CC(=O)C1CCC(=[OH+])O1	O	841
CC(=[OH+])C1CCC(=O)O1	O	816
CC(=O)C1CCC(=O)[OH+]1	O	787

Sc1cccc2ccc(Br)cc12

ion formed	atom	proton affinity (kJ/mol)
[SH2+]c1cccc2ccc(Br)cc12	S	797